**Calculated vibrations (gas phase, harmonic)**

CN[C@]12CCC[C@@H]([C@H](O)c3ccc(/C=N\O)cc3)[C@@H]1NCC2, C17H25N3O2

Harmonic vibrations (cm^-1): 20, 30, 37, 51, 64, 89, 108, 132, 144, 157, 180, 210, 221, 226, 235, 250, 273, 296, 332, 339, 348, 369, 399, 413, 422, 444, 475, 485, 514, 540, 551, 594, 618, 636, 643, 686, 717, 760, 765, 803, 811, 827, 851, 853, 856, 857, 881, 891, 894, 922, 928, 944, 946, 971, 982, 995, 1002, 1039, 1049, 1062, 1067, 1092, 1107, 1110, 1125, 1134, 1143, 1154, 1171, 1177, 1187, 1198, 1216, 1218, 1225, 1234, 1245, 1253, 1270, 1299, 1302, 1312, 1319, 1331, 1343, 1350, 1356, 1363, 1370, 1381, 1389, 1395, 1398, 1406, 1429, 1444, 1451, 1460, 1483, 1486, 1495, 1499, 1505, 1508, 1528, 1537, 1549, 1612, 1660, 1692, 2866, 2974, 2987, 3018, 3024, 3029, 3044, 3059, 3068, 3070, 3078, 3078, 3083, 3094, 3116, 3120, 3161, 3168, 3173, 3219, 3264, 3533, 3545, 3842, 3843
Zero-point energy: 11.132 eV
Entropy at 298.15 K (vibrations below 60 cm^-1 counted as 60): 621.4 J/(mol K)
Rotational constants (GHz): 0.597, 0.127, 0.121

C=CC/C(C)=C/B(O)O, C6H11BO2

Harmonic vibrations (cm^-1): 29, 41, 77, 114, 155, 192, 245, 301, 327, 428, 434, 506, 523, 554, 576, 660, 684, 800, 860, 886, 920, 936, 964, 1014, 1020, 1031, 1045, 1067, 1137, 1188, 1241, 1310, 1323, 1328, 1401, 1425, 1434, 1455, 1480, 1494, 1501, 1683, 1696, 3028, 3032, 3079, 3085, 3087, 3142, 3152, 3184, 3236, 3851, 3895
Zero-point energy: 4.541 eV
Entropy at 298.15 K (vibrations below 60 cm^-1 counted as 60): 425.4 J/(mol K)
Rotational constants (GHz): 3.790, 0.702, 0.632